Calculated weakest bonds of unstable molecules (gas phase, 298.15 K, ±0.5 kcal/mol):

molecule: weakest bond | bond dissociation enthalpy (kcal/mol)
CC(O[N+](=O)[O-])c1ccccc1: N-O | 42.6
O=C(CF)OO[N+](=O)[O-]: N-O | 27.5